**Computed heats of reaction (gas phase, 298.15 K, ±0.8 kcal/mol)**

reaction	reaction enthalpy (kcal/mol)	ΔG (kcal/mol)
COC(=O)CNc1cccc(OC)c1 + water (O) -> methanol (CO) + COc1cccc(NCC(=O)O)c1	5.1	3.9
COC(=O)CNc1cccc(OC)c1 + chlorine (ClCl) -> COC(=O)CNc1cccc(OC)c1Cl + hydrogen chloride (Cl)	-28.3	-27.5
COC(=O)CNc1cccc(OC)c1 + methane (C) -> CNc1cccc(OC)c1 + methyl acetate (COC(C)=O)	3.7	0.7
COC(=O)CNc1cccc(OC)c1 + nitric acid (O[N+](=O)[O-]) -> COC(=O)CNc1cc(OC)ccc1[N+](=O)[O-] + water (O)	-32.7	-30.5
COC(=O)CNc1cccc(S(C)(=O)=O)c1 + methane (C) -> CNc1cccc(S(C)(=O)=O)c1 + methyl acetate (COC(C)=O)	3.6	0.5
COC(=O)CNc1cccc(S(C)(=O)=O)c1 + methane (C) -> CCNc1cccc(S(C)(=O)=O)c1 + methyl formate (COC=O)	8.9	6.5
COC(=O)CNc1cccc(S(C)(=O)=O)c1 + chlorine (ClCl) -> COC(=O)CNc1cc(S(C)(=O)=O)ccc1Cl + hydrogen chloride (Cl)	-29.8	-29.2
COC(=O)CNc1cccc(S(C)(=O)=O)c1 + chlorine (ClCl) -> COC(=O)C(Cl)Nc1cccc(S(C)(=O)=O)c1 + hydrogen chloride (Cl)	-29.3	-28.4
COC(=O)CNc1cccc(S)c1 + chlorine (ClCl) -> COC(=O)C(Cl)Nc1cccc(S)c1 + hydrogen chloride (Cl)	-30.2	-29.4
COC(=O)CNc1cccc(S)c1 + chlorine (ClCl) -> COC(=O)CNc1ccc(Cl)c(S)c1 + hydrogen chloride (Cl)	-29.2	-28.4
COC(=O)CNc1cccc(S)c1 + methane (C) -> CCNc1cccc(S)c1 + methyl formate (COC=O)	8.9	6.6
COC(=O)CNc1cccc(S)c1 + nitric acid (O[N+](=O)[O-]) -> COC(=O)CNc1ccc([N+](=O)[O-])c(S)c1 + water (O)	-29.8	-27.7
COC(=O)CNc1cccc(SC)c1 + chlorine (ClCl) -> CSc1cccc(NCC(=O)OCCl)c1 + hydrogen chloride (Cl)	-27.9	-26.8
COC(=O)CNc1cccc(SC)c1 + water (O) -> methanol (CO) + CSc1cccc(NCC(=O)O)c1	5.0	3.7
COC(=O)CNc1cccc(SC)c1 + nitric acid (O[N+](=O)[O-]) -> COC(=O)CNc1ccc([N+](=O)[O-])c(SC)c1 + water (O)	-26.7	-25.2
COC(=O)CNc1cccc(SC)c1 + methane (C) -> CNc1cccc(SC)c1 + methyl acetate (COC(C)=O)	4.6	1.2
COC(=O)CNc1ccccc1 + nitric acid (O[N+](=O)[O-]) -> COC(=O)CNc1ccc([N+](=O)[O-])cc1 + water (O)	-32.9	-31.5
COC(=O)CNc1ccccc1 + methane (C) -> CNc1ccccc1 + methyl acetate (COC(C)=O)	3.7	0.8
COC(=O)CNc1ccccc1 + water (O) -> methanol (CO) + O=C(O)CNc1ccccc1	5.1	3.9
COC(=O)CNc1ccccc1 + nitric acid (O[N+](=O)[O-]) -> COC(=O)CNc1cccc([N+](=O)[O-])c1 + water (O)	-31.7	-30.3
COC(=O)c1cccc(NCC#N)c1 + nitric acid (O[N+](=O)[O-]) -> COC(=O)c1cccc(NCC#N)c1[N+](=O)[O-] + water (O)	-24.4	-22.5
COC(=O)c1cccc(NCC#N)c1 + chlorine (ClCl) -> COC(=O)c1cc(NCC#N)ccc1Cl + hydrogen chloride (Cl)	-23.8	-23.2
COC(=O)c1cccc(NCC#N)c1 + water (O) -> COC(=O)c1cccc(NCC(N)=O)c1	-22.3	-10.7
COC(=O)c1cccc(NCC#N)c1 + methane (C) -> hydrogen cyanide (C#N) + CCNc1cccc(C(=O)OC)c1	5.4	4.7